Calculated positions (Å), molecules relaxed and distorted. Atoms in the order of the SMILES, hydrogens last

## CN(C)c1cc(Cl)on1

36.5 kcal/mol higher:
atom x y z
C1 1.214 -1.404 0.128
N2 0.732 -0.075 0.424
C3 1.010 0.417 1.700
C4 -0.351 0.433 -0.294
C5 -0.844 -0.019 -1.518
C6 -1.941 0.710 -1.584
Cl7 -3.255 0.762 -2.829
O8 -2.160 1.628 -0.687
N9 -1.107 1.398 0.326
H10 2.272 -1.450 0.506
H11 0.470 -2.065 0.766
H12 1.224 -1.630 -0.987
H13 0.299 -0.101 2.419
H14 0.902 1.681 1.873
H15 2.005 0.334 1.952
H16 -0.639 -0.802 -2.232

Relaxed:
atom x y z
C1 1.168 -1.383 0.181
N2 0.807 0.010 0.361
C3 1.030 0.523 1.701
C4 -0.352 0.424 -0.245
C5 -0.895 -0.048 -1.481
C6 -1.978 0.742 -1.644
Cl7 -3.136 0.802 -2.878
O8 -2.128 1.610 -0.647
N9 -1.081 1.394 0.273
H10 2.185 -1.525 0.538
H11 0.506 -2.061 0.732
H12 1.142 -1.646 -0.872
H13 0.339 0.085 2.428
H14 0.889 1.599 1.705
H15 2.051 0.291 1.993
H16 -0.545 -0.817 -2.141

## C=CC(N)=O

92.4 kcal/mol higher:
atom x y z
C1 -0.514 1.284 -1.404
C2 0.094 0.209 -0.800
C3 -0.253 -0.124 0.754
N4 0.699 -1.203 1.240
O5 -0.984 0.367 1.512
H6 -0.369 1.413 -2.191
H7 -1.213 1.731 -0.826
H8 0.793 -0.398 -1.118
H9 1.166 -1.706 0.695
H10 0.428 -1.474 2.227

Relaxed:
atom x y z
C1 -0.522 1.160 -1.292
C2 0.134 0.173 -0.686
C3 -0.160 -0.160 0.736
N4 0.562 -1.200 1.233
O5 -0.980 0.440 1.404
H6 -0.326 1.420 -2.321
H7 -1.269 1.716 -0.743
H8 0.889 -0.404 -1.206
H9 1.250 -1.678 0.685
H10 0.421 -1.466 2.190

## COC/C=C/C=C/C=C/Cc1ccccc1

14.0 kcal/mol higher:
atom x y z
C1 4.822 1.791 4.054
O2 3.935 1.437 5.131
C3 3.039 0.458 4.768
C4 1.993 0.927 3.851
C5 1.817 0.368 2.581
C6 0.797 0.832 1.663
C7 0.647 0.274 0.443
C8 -0.323 0.722 -0.529
C9 -0.465 0.186 -1.740
C10 -1.432 0.604 -2.778
C11 -2.447 -0.504 -3.160
C12 -3.318 -0.954 -2.253
C13 -4.219 -1.996 -2.575
C14 -4.102 -2.620 -3.827
C15 -3.192 -2.179 -4.763
C16 -2.335 -1.108 -4.403
H17 5.310 0.918 3.699
H18 5.494 2.509 4.470
H19 4.189 2.249 3.285
H20 2.528 0.164 5.696
H21 3.549 -0.431 4.397
H22 1.359 1.799 4.107
H23 2.433 -0.427 2.336
H24 0.141 1.650 1.924
H25 1.287 -0.579 0.133
H26 -0.950 1.571 -0.216
H27 0.166 -0.645 -2.018
H28 -0.982 0.982 -3.655
H29 -2.062 1.445 -2.384
H30 -3.426 -0.514 -1.274
H31 -4.949 -2.355 -1.870
H32 -4.816 -3.416 -4.110
H33 -3.060 -2.601 -5.733
H34 -1.580 -0.726 -5.113

Relaxed:
atom x y z
C1 4.788 1.808 4.074
O2 3.943 1.457 5.149
C3 3.012 0.451 4.791
C4 1.984 0.932 3.817
C5 1.800 0.390 2.604
C6 0.808 0.842 1.651
C7 0.650 0.292 0.432
C8 -0.328 0.739 -0.538
C9 -0.465 0.192 -1.754
C10 -1.472 0.626 -2.775
C11 -2.400 -0.500 -3.162
C12 -3.349 -0.970 -2.253
C13 -4.200 -2.013 -2.592
C14 -4.108 -2.610 -3.846
C15 -3.161 -2.156 -4.755
C16 -2.314 -1.106 -4.413
H17 5.330 0.932 3.702
H18 5.502 2.533 4.456
H19 4.230 2.250 3.245
H20 2.541 0.153 5.727
H21 3.535 -0.419 4.376
H22 1.376 1.775 4.130
H23 2.426 -0.444 2.301
H24 0.172 1.670 1.949
H25 1.290 -0.535 0.141
H26 -0.972 1.564 -0.249
H27 0.179 -0.638 -2.034
H28 -0.958 0.981 -3.672
H29 -2.047 1.464 -2.379
H30 -3.417 -0.513 -1.273
H31 -4.936 -2.361 -1.881
H32 -4.772 -3.421 -4.112
H33 -3.084 -2.613 -5.732
H34 -1.582 -0.750 -5.126